Tautomers (computed, gas phase, 298.15 K, from a machine-learned potential, ±0.014 eV):

| tautomer A | tautomer B | ΔH (A to B) (eV) | ΔG (A to B) (eV) |
| --- | --- | --- | --- |
| N=C(O)CC(=O)Br | NC(=O)CC(=O)Br | -0.541 | -0.551 |
| NC(=O)C=C(O)Br | NC(=O)CC(=O)Br | -0.269 | -0.305 |
| NC(O)=CC(=O)Br | NC(=O)CC(=O)Br | -0.175 | -0.209 |
| N=C(O)C=C(O)Br | NC(=O)CC(=O)Br | -0.859 | -0.920 |